## Geometry, calculated (isolated molecules, Å, at the energy minimum)

22
C9H11NO
H -2.47 -0.94 -0.37
O -0.47 -0.95 -2.73
H -1.64 -2.49 -0.33
H 1.26 2.95 0.09
H 1.29 -0.57 -1.00
H 0.39 1.49 -1.73
C 1.08 1.90 0.26
C 0.30 -0.34 -0.59
H 2.34 1.83 1.92
N -2.33 1.89 -0.22
H -0.69 -0.40 1.31
H -2.54 -2.02 -1.79
C -1.24 1.61 -0.45
C 0.24 -0.76 0.87
H 0.25 -1.84 0.96
H 2.33 -0.74 1.40
C -1.92 -1.66 -0.98
C 0.15 1.20 -0.70
C 1.43 -0.17 1.63
C 1.66 1.27 1.29
H 1.27 -0.26 2.70
C -0.69 -1.00 -1.54

Structure: CC(=O)[C@@H]1CCC=C[C@@H]1C#N

28
C10H16O2
H -2.04 -0.09 -2.28
C 0.73 -0.11 0.94
H -0.89 0.63 -3.41
C -1.23 0.63 -2.37
H 0.24 -0.75 -1.71
O -1.68 1.94 -2.00
C -0.41 -2.23 1.60
C -0.44 0.34 0.03
C 2.02 0.56 0.52
H 2.00 2.31 1.74
H -0.39 -2.11 2.68
H 1.73 -1.92 1.53
H 3.06 2.41 0.31
H -2.62 -0.07 0.01
H 1.29 2.55 0.16
H -2.60 -2.10 1.28
C 0.84 -1.62 0.98
O 2.95 -0.08 0.06
H -0.68 1.38 0.25
C -1.66 -1.60 1.06
H 0.98 -2.00 -0.04
H 0.75 0.93 -1.67
H -0.44 -3.31 1.42
C 2.10 2.06 0.68
H -2.36 2.21 -2.61
H 0.50 0.25 1.95
C -0.08 0.26 -1.46
C -1.67 -0.47 0.36

Structure: CC(=O)[C@@H]1CCC=C[C@@H]1CCO

25
C9H14O2
C 0.14 -0.98 0.58
C 0.04 1.53 0.65
C -1.21 1.52 1.52
C 1.04 0.99 -2.54
H -0.07 -3.11 0.33
H -2.12 0.13 2.99
H -0.98 -1.85 2.28
H 0.43 1.89 -2.47
O 0.56 -2.27 -1.47
H -1.13 2.29 2.29
H -1.24 -2.15 -0.58
C -0.20 -2.20 -0.27
H 1.17 -1.09 0.95
H -2.09 1.79 0.92
H -0.83 0.28 -0.87
H 1.98 1.20 -3.03
H 1.49 -2.26 -1.24
O 2.40 0.11 -0.79
H 0.47 0.26 -3.11
C -0.80 -0.92 1.76
C 1.29 0.42 -1.17
H 0.93 1.51 1.29
C -1.43 0.18 2.16
C 0.08 0.29 -0.25
H 0.09 2.44 0.06

Structure: CC(=O)[C@@H]1CCC=C[C@H]1CO

21
C8H11FO
C 0.35 0.12 0.35
O 0.49 1.94 1.88
H -1.20 -0.39 2.79
H 1.38 1.81 -0.49
H -1.63 -1.98 -1.62
H -0.33 1.74 -0.85
H -0.87 -1.63 0.71
C 0.25 0.76 1.72
H 1.87 0.00 -2.07
C -0.85 -0.76 0.05
C -0.13 -0.68 -2.33
C -0.14 -0.13 2.88
H 0.83 1.13 -2.91
C 0.57 1.14 -0.76
H 1.22 -0.56 0.40
H 0.02 0.40 3.81
H -0.20 -1.07 -3.34
C -0.91 -1.20 -1.38
C 0.85 0.42 -2.07
F -2.02 -0.03 0.35
H 0.43 -1.05 2.86

Structure: CC(=O)[C@@H]1CCC=C[C@@H]1F

31
C14H15ClO
C -2.51 -1.54 0.80
O -1.07 2.85 -0.59
H -3.57 -1.28 0.70
C -2.03 -2.15 -0.48
C 1.59 0.92 -1.35
H 0.68 1.39 1.53
H -0.72 2.07 2.34
H 3.24 -1.83 0.80
C -1.70 -0.30 1.17
C -1.52 0.59 -0.05
H -0.89 -2.05 -2.24
H 3.55 1.80 -1.44
H 1.13 1.70 -1.95
H -2.50 0.79 -0.49
H -0.84 0.42 -2.07
C -0.09 2.16 1.46
C 3.52 0.00 -0.28
H -0.73 -0.60 1.57
C -1.22 -1.53 -1.34
C 1.41 -1.12 -0.09
C -0.91 1.96 0.21
H -2.38 -3.15 -0.72
H 0.37 3.14 1.43
C 2.94 0.99 -1.06
C -0.69 -0.14 -1.14
H -2.21 0.24 1.97
H -2.46 -2.28 1.60
C 2.77 -1.06 0.21
C 0.80 -0.13 -0.86
H 0.83 -1.95 0.27
Cl 5.21 0.08 0.09

Structure: CC(=O)[C@@H]1CCC=C[C@@H]1c1ccc(Cl)cc1

28
C9H15BO3
C -0.84 -1.31 1.37
H -1.81 -1.18 1.85
C -0.98 1.05 0.61
O -1.93 1.42 -1.57
C -0.01 -2.25 1.82
C -1.64 1.87 -0.47
H -1.71 1.01 1.42
H 2.12 -2.15 1.83
H -1.01 3.87 -0.16
H 0.79 -2.48 -0.89
H 1.47 -3.61 1.13
H 2.44 -1.96 -0.57
C -1.95 3.30 -0.12
O 2.70 0.32 -1.80
H 1.52 0.06 0.60
H 2.86 0.68 -2.68
H -0.14 1.63 1.01
H -0.42 0.60 -2.33
H -0.31 -2.85 2.66
H -1.16 -0.68 -0.63
C -0.54 -0.37 0.22
C 1.41 -1.91 -0.20
C 0.94 -0.44 -0.18
H -2.65 3.72 -0.84
O 0.51 0.60 -2.56
C 1.32 -2.53 1.19
B 1.35 0.21 -1.57
H -2.33 3.38 0.89

Structure: CC(=O)C[C@@H]1C=CCC[C@H]1B(O)O